## Enthalpies of homolysis (computed, gas phase, 298.15 K, from a machine-learned potential, ±0.5 kcal/mol)

### CS(=O)(=O)c1cc2ccccc2[nH]1

bond: radicals formed; enthalpy of homolysis (kcal/mol)
C-H: CS(=O)(=O)c1[c]c2ccccc2[nH]1 + [H]; 121.0
C-H: CS(=O)(=O)c1cc2ccc[c]c2[nH]1 + [H]; 114.1
C-H: CS(=O)(=O)c1cc2[c]cccc2[nH]1 + [H]; 113.5
C-H: CS(=O)(=O)c1cc2c[c]ccc2[nH]1 + [H]; 113.3
C-H: CS(=O)(=O)c1cc2cc[c]cc2[nH]1 + [H]; 113.1
C-H: [CH2]S(=O)(=O)c1cc2ccccc2[nH]1 + [H]; 103.6
N-H: CS(=O)(=O)C1=Cc2ccccc2[N]1 + [H]; 93.9
C-S: C[S](=O)=O + [c]1cc2ccccc2[nH]1; 89.0
C-S: [CH3] + O=[S](=O)c1cc2ccccc2[nH]1; 72.4

### COCC(N)C(=O)NCCO

N-H: COCC(N)C(=O)[N]CCO + [H]; 111.5
O-H: COCC(N)C(=O)NCC[O] + [H]; 105.9
N-H: COCC([NH])C(=O)NCCO + [H]; 101.2
C-N: COCC(N)C([NH])=O + [CH2]CO; 100.2
C-N: COCC(N)[C]=O + [NH]CCO; 98.8
C-O: [CH2]CNC(=O)C(N)COC + [OH]; 96.7
C-H: [CH2]OCC(N)C(=O)NCCO + [H]; 96.5
C-H: CO[CH]C(N)C(=O)NCCO + [H]; 95.2
C-H: COCC(N)C(=O)N[CH]CO + [H]; 92.7
C-H: COCC(N)C(=O)NC[CH]O + [H]; 92.7
C-O: C[O] + [CH2]C(N)C(=O)NCCO; 87.0
C-N: COC[CH]C(=O)NCCO + [NH2]; 85.9
C-H: COC[C](N)C(=O)NCCO + [H]; 84.6
C-C: COC[CH]N + O=[C]NCCO; 84.0
C-O: [CH3] + NC(C[O])C(=O)NCCO; 83.8
C-C: [CH2]NC(=O)C(N)COC + [CH2]O; 81.6
C-C: [CH2]OC + N[CH]C(=O)NCCO; 75.7